Bond lengths and angles, calculated (isolated molecules, atoms numbered as in the SMILES, hydrogens last)

CN(C)[C@H](O)[C@@H](O)Cc1cccs1

bond	length (Å)
C1-N2	1.456
N2-C3	1.457
N2-C4	1.432
C4-O5	1.425
C4-C6	1.526
C6-O7	1.424
C6-C8	1.528
C8-C9	1.497
C9:C10	1.371
C10:C11	1.423
C11:C12	1.365
C12:S13	1.713
S13:C9	1.722

angle	value (degrees)
C1-N2-C3	110.6
C1-N2-C4	111.5
C3-N2-C4	114.0
N2-C4-O5	111.2
N2-C4-C6	113.1
O5-C4-C6	109.1
C4-C6-O7	108.1
C4-C6-C8	113.7
O7-C6-C8	111.8
C6-C8-C9	113.1
C8-C9-C10	127.4
C8-C9-S13	122.0
C10-C9-S13	110.5
C9-C10-C11	113.2

CN(C)C[C@H](O)[C@@H](O)C1CC1

bond	length (Å)
C1-N2	1.453
N2-C3	1.455
N2-C4	1.458
C4-C5	1.522
C5-O6	1.420
C5-C7	1.525
C7-O8	1.417
C7-C9	1.504
C9-C10	1.496
C10-C11	1.506
C11-C9	1.502

angle	value (degrees)
C1-N2-C3	110.2
C1-N2-C4	111.1
C3-N2-C4	111.5
N2-C4-C5	110.4
C4-C5-O6	109.2
C4-C5-C7	112.0
O6-C5-C7	107.2
C5-C7-O8	109.9
C5-C7-C9	111.1
O8-C7-C9	112.1
C7-C9-C10	118.8
C7-C9-C11	118.4
C10-C9-C11	60.3
C9-C10-C11	60.1

CN(C)C[C@H](O)[C@H](O)P(C)C

bond	length (Å)
C1-N2	1.458
N2-C3	1.456
N2-C4	1.463
C4-C5	1.523
C5-O6	1.417
C5-C7	1.532
C7-O8	1.414
C7-P9	1.858
P9-C10	1.833
P9-C11	1.832

angle	value (degrees)
C1-N2-C3	109.7
C1-N2-C4	111.2
C3-N2-C4	109.9
N2-C4-C5	113.8
C4-C5-O6	104.5
C4-C5-C7	112.2
O6-C5-C7	111.2
C5-C7-O8	111.7
C5-C7-P9	110.2
O8-C7-P9	110.9
C7-P9-C10	100.1
C7-P9-C11	98.7
C10-P9-C11	100.0

COC(=O)[C@H](O)[C@H](O)CC(=O)O

bond	length (Å)
C1-O2	1.436
O2-C3	1.322
C3=O4	1.210
C3-C5	1.510
C5-O6	1.411
C5-C7	1.536
C7-O8	1.414
C7-C9	1.525
C9-C10	1.501
C10=O11	1.205
C10-O12	1.344

angle	value (degrees)
C1-O2-C3	114.9
O2-C3-O4	125.5
O2-C3-C5	112.5
O4-C3-C5	122.0
C3-C5-O6	109.5
C3-C5-C7	112.6
O6-C5-C7	109.1
C5-C7-O8	107.5
C5-C7-C9	113.4
O8-C7-C9	109.6
C7-C9-C10	114.7
C9-C10-O11	125.8
C9-C10-O12	111.5
O11-C10-O12	122.6

COC(=O)[C@H](O)[C@H](O)CCCO

bond	length (Å)
C1-O2	1.436
O2-C3	1.335
C3=O4	1.209
C3-C5	1.519
C5-O6	1.410
C5-C7	1.528
C7-O8	1.423
C7-C9	1.521
C9-C10	1.530
C10-C11	1.521
C11-O12	1.416

angle	value (degrees)
C1-O2-C3	114.9
O2-C3-O4	123.3
O2-C3-C5	111.6
O4-C3-C5	125.1
C3-C5-O6	111.8
C3-C5-C7	110.6
O6-C5-C7	108.1
C5-C7-O8	109.9
C5-C7-C9	112.6
O8-C7-C9	109.3
C7-C9-C10	118.0
C9-C10-C11	116.5
C10-C11-O12	113.8

COC(=O)[C@H](O)[C@@H](O)CCCO

bond	length (Å)
C1-O2	1.435
O2-C3	1.328
C3=O4	1.208
C3-C5	1.515
C5-O6	1.408
C5-C7	1.527
C7-O8	1.418
C7-C9	1.521
C9-C10	1.525
C10-C11	1.519
C11-O12	1.423

angle	value (degrees)
C1-O2-C3	114.7
O2-C3-O4	124.7
O2-C3-C5	112.6
O4-C3-C5	122.6
C3-C5-O6	108.6
C3-C5-C7	111.3
O6-C5-C7	109.3
C5-C7-O8	109.2
C5-C7-C9	110.8
O8-C7-C9	112.3
C7-C9-C10	113.2
C9-C10-C11	113.7
C10-C11-O12	112.9